Conformers of CP(C)c1oc(C#Cc2nnno2)cc1SCB(O)O, calculated (isolated molecules, atoms numbered as in the SMILES, hydrogens last, ±0.1 kcal/mol)

| conformer | shape | energy above the lowest (kcal/mol) |
| --- | --- | --- |
| 1 | C1-P2-C4-O5 85°; C14-C15-S16-C17 71°; C15-S16-C17-B18 64°; S16-C17-B18-O19 19°; C17-B18-O19-H30 -5° | 0.00 |
| 2 | C1-P2-C4-O5 -44°; C14-C15-S16-C17 103°; C15-S16-C17-B18 126°; S16-C17-B18-O19 -50°; C17-B18-O19-H30 1° | 1.61 |
| 3 | C1-P2-C4-O5 -48°; C14-C15-S16-C17 75°; C15-S16-C17-B18 65°; S16-C17-B18-O19 26°; C17-B18-O19-H30 -5° | 2.06 |
| 4 | C1-P2-C4-O5 -14°; C14-C15-S16-C17 -82°; C15-S16-C17-B18 -66°; S16-C17-B18-O19 95°; C17-B18-O19-H30 -174° | 5.45 |
| 5 | C1-P2-C4-O5 104°; C14-C15-S16-C17 101°; C15-S16-C17-B18 -43°; S16-C17-B18-O19 112°; C17-B18-O19-H30 -179° | 6.53 |